## Bond dissociation enthalpies (calculated, isolated molecules, 298.15 K, from a machine-learned potential, ±0.6 kcal/mol)

### c1ncn(CSC2CCCC3CCNCC32)n1

{"bond": "C-S", "radicals_formed": "[CH2]n1cncn1 + [S]C1CCCC2CCNCC12", "bond_dissociation_enthalpy_kcal_per_mol": 68.8}
{"bond": "C-S", "radicals_formed": "[S]Cn1cncn1 + [CH]1CCCC2CCNCC12", "bond_dissociation_enthalpy_kcal_per_mol": 76.5}
{"bond": "C-N", "radicals_formed": "C1=NC=N[N]1 + [CH2]SC1CCCC2CCNCC21", "bond_dissociation_enthalpy_kcal_per_mol": 88.9}
{"bond": "C-H", "radicals_formed": "[CH](SC1CCCC2CCNCC21)n1cncn1 + hydrogen atom ([H])", "bond_dissociation_enthalpy_kcal_per_mol": 91.1}
{"bond": "C-H", "radicals_formed": "[CH]1NCCC2CCCC(SCn3cncn3)C12 + hydrogen atom ([H])", "bond_dissociation_enthalpy_kcal_per_mol": 91.9}
{"bond": "C-H", "radicals_formed": "c1ncn(CS[C]2CCCC3CCNCC23)n1 + hydrogen atom ([H])", "bond_dissociation_enthalpy_kcal_per_mol": 93.8}
{"bond": "C-H", "radicals_formed": "[CH]1CC2CCCC(SCn3cncn3)C2CN1 + hydrogen atom ([H])", "bond_dissociation_enthalpy_kcal_per_mol": 93.8}
{"bond": "N-H", "radicals_formed": "c1ncn(CSC2CCCC3CC[N]CC32)n1 + hydrogen atom ([H])", "bond_dissociation_enthalpy_kcal_per_mol": 95.7}
{"bond": "C-H", "radicals_formed": "c1ncn(CSC2CCC[C]3CCNCC32)n1 + hydrogen atom ([H])", "bond_dissociation_enthalpy_kcal_per_mol": 97.6}
{"bond": "C-H", "radicals_formed": "c1ncn(CSC2CCCC3CCNC[C]32)n1 + hydrogen atom ([H])", "bond_dissociation_enthalpy_kcal_per_mol": 98.8}
{"bond": "C-H", "radicals_formed": "[CH]1CC2CCNCC2C(SCn2cncn2)C1 + hydrogen atom ([H])", "bond_dissociation_enthalpy_kcal_per_mol": 99.2}
{"bond": "C-H", "radicals_formed": "[CH]1CCC(SCn2cncn2)C2CNCCC12 + hydrogen atom ([H])", "bond_dissociation_enthalpy_kcal_per_mol": 99.5}
{"bond": "C-H", "radicals_formed": "[CH]1CCC2CCNCC2C1SCn1cncn1 + hydrogen atom ([H])", "bond_dissociation_enthalpy_kcal_per_mol": 99.9}
{"bond": "C-H", "radicals_formed": "[CH]1CNCC2C1CCCC2SCn1cncn1 + hydrogen atom ([H])", "bond_dissociation_enthalpy_kcal_per_mol": 100.8}
{"bond": "C-H", "radicals_formed": "[c]1ncn(CSC2CCCC3CCNCC32)n1 + hydrogen atom ([H])", "bond_dissociation_enthalpy_kcal_per_mol": 118.6}
{"bond": "C-H", "radicals_formed": "[c]1ncnn1CSC1CCCC2CCNCC21 + hydrogen atom ([H])", "bond_dissociation_enthalpy_kcal_per_mol": 118.7}

### c1nnc(CCC23CCCC2OCO3)s1

{"bond": "C-C", "radicals_formed": "[CH2]c1nncs1 + [CH2]C12CCCC1OCO2", "bond_dissociation_enthalpy_kcal_per_mol": 80.1}
{"bond": "C-H", "radicals_formed": "[CH](CC12CCCC1OCO2)c1nncs1 + hydrogen atom ([H])", "bond_dissociation_enthalpy_kcal_per_mol": 88.4}
{"bond": "C-C", "radicals_formed": "[CH2]Cc1nncs1 + C1C[C]2OCOC2C1", "bond_dissociation_enthalpy_kcal_per_mol": 91.0}
{"bond": "C-H", "radicals_formed": "[CH]1OC2CCCC2(CCc2nncs2)O1 + hydrogen atom ([H])", "bond_dissociation_enthalpy_kcal_per_mol": 93.7}
{"bond": "C-H", "radicals_formed": "c1nnc(CCC23CCC[C]2OCO3)s1 + hydrogen atom ([H])", "bond_dissociation_enthalpy_kcal_per_mol": 98.2}
{"bond": "C-H", "radicals_formed": "[CH]1CCC2(CCc3nncs3)OCOC12 + hydrogen atom ([H])", "bond_dissociation_enthalpy_kcal_per_mol": 99.3}
{"bond": "C-H", "radicals_formed": "[CH]1CCC2OCOC12CCc1nncs1 + hydrogen atom ([H])", "bond_dissociation_enthalpy_kcal_per_mol": 99.6}
{"bond": "C-H", "radicals_formed": "[CH]1CC2OCOC2(CCc2nncs2)C1 + hydrogen atom ([H])", "bond_dissociation_enthalpy_kcal_per_mol": 100.2}
{"bond": "C-H", "radicals_formed": "[CH](Cc1nncs1)C12CCCC1OCO2 + hydrogen atom ([H])", "bond_dissociation_enthalpy_kcal_per_mol": 100.4}
{"bond": "C-C", "radicals_formed": "[c]1nncs1 + [CH2]CC12CCCC1OCO2", "bond_dissociation_enthalpy_kcal_per_mol": 107.1}
{"bond": "C-H", "radicals_formed": "[c]1nnc(CCC23CCCC2OCO3)s1 + hydrogen atom ([H])", "bond_dissociation_enthalpy_kcal_per_mol": 113.5}

### c1nnc(COC2CCSC3NCCCC23)s1

{"bond": "C-O", "radicals_formed": "[CH2]c1nncs1 + [O]C1CCSC2NCCCC12", "bond_dissociation_enthalpy_kcal_per_mol": 74.8}
{"bond": "C-H", "radicals_formed": "[CH](OC1CCSC2NCCCC12)c1nncs1 + hydrogen atom ([H])", "bond_dissociation_enthalpy_kcal_per_mol": 82.6}
{"bond": "C-O", "radicals_formed": "[O]Cc1nncs1 + [CH]1CCSC2NCCCC12", "bond_dissociation_enthalpy_kcal_per_mol": 87.4}
{"bond": "C-H", "radicals_formed": "c1nnc(COC2CCS[C]3NCCCC32)s1 + hydrogen atom ([H])", "bond_dissociation_enthalpy_kcal_per_mol": 88.1}
{"bond": "C-H", "radicals_formed": "[CH]1CC(OCc2nncs2)C2CCCNC2S1 + hydrogen atom ([H])", "bond_dissociation_enthalpy_kcal_per_mol": 92.6}
{"bond": "C-H", "radicals_formed": "[CH]1CCC2C(OCc3nncs3)CCSC2N1 + hydrogen atom ([H])", "bond_dissociation_enthalpy_kcal_per_mol": 93.2}
{"bond": "C-H", "radicals_formed": "c1nnc(CO[C]2CCSC3NCCCC23)s1 + hydrogen atom ([H])", "bond_dissociation_enthalpy_kcal_per_mol": 94.6}
{"bond": "C-H", "radicals_formed": "c1nnc(COC2CCSC3NCCC[C]23)s1 + hydrogen atom ([H])", "bond_dissociation_enthalpy_kcal_per_mol": 95.1}
{"bond": "N-H", "radicals_formed": "c1nnc(COC2CCSC3[N]CCCC23)s1 + hydrogen atom ([H])", "bond_dissociation_enthalpy_kcal_per_mol": 96.6}
{"bond": "C-H", "radicals_formed": "[CH]1CSC2NCCCC2C1OCc1nncs1 + hydrogen atom ([H])", "bond_dissociation_enthalpy_kcal_per_mol": 98.9}
{"bond": "C-H", "radicals_formed": "[CH]1CCNC2SCCC(OCc3nncs3)C12 + hydrogen atom ([H])", "bond_dissociation_enthalpy_kcal_per_mol": 99.2}
{"bond": "C-H", "radicals_formed": "[CH]1CNC2SCCC(OCc3nncs3)C2C1 + hydrogen atom ([H])", "bond_dissociation_enthalpy_kcal_per_mol": 100.2}
{"bond": "C-C", "radicals_formed": "[c]1nncs1 + [CH2]OC1CCSC2NCCCC12", "bond_dissociation_enthalpy_kcal_per_mol": 102.1}
{"bond": "C-H", "radicals_formed": "[c]1nnc(COC2CCSC3NCCCC23)s1 + hydrogen atom ([H])", "bond_dissociation_enthalpy_kcal_per_mol": 113.6}